# Vibrations of C=C(C)C/C(O)=C/CC(=O)O, C8H12O3 (calculated, gas phase, harmonic)

Harmonic vibrations (cm^-1): 15, 39, 66, 71, 146, 185, 208, 228, 286, 344, 395, 419, 440, 473, 560, 594, 651, 678, 685, 736, 752, 788, 846, 861, 908, 915, 939, 988, 999, 1039, 1070, 1079, 1165, 1197, 1213, 1256, 1310, 1315, 1335, 1371, 1415, 1419, 1446, 1452, 1472, 1486, 1487, 1499, 1702, 1718, 1779, 3036, 3038, 3050, 3104, 3111, 3131, 3141, 3145, 3212, 3229, 3609, 3757
Zero-point energy: 502.5 kJ/mol
Entropy at 298.15 K (vibrations below 60 cm^-1 counted as 60): 453.4 J/(mol K)
Rotational constants (GHz): 1.877, 0.572, 0.568